## Geometry of CC(C)CC(=S)C1CC1, C8H14S (computed, isolated molecules, Å, at the energy minimum)

Rotational constants (GHz): 2.052, 0.859, 0.738

23
CC(C)CC(=S)C1CC1
C 0.1161 2.8747 -0.0676
C 0.4107 1.3814 -0.0085
C 1.8447 1.0958 -0.4330
C -0.5969 0.6275 -0.8932
C -0.4796 -0.8649 -0.7662
S 0.0708 -1.7994 -1.9841
C -0.8673 -1.4014 0.5513
C -1.4033 -2.8138 0.6675
C -0.0407 -2.5175 1.1710
H 0.2211 3.2423 -1.0899
H 0.8094 3.4334 0.5608
H -0.8984 3.0933 0.2663
H 0.2806 1.0446 1.0240
H 2.0058 1.4179 -1.4634
H 2.0808 0.0340 -0.3781
H 2.5463 1.6349 0.2036
H -1.6088 0.9163 -0.5904
H -0.4532 0.9167 -1.9337
H -1.2763 -0.6768 1.2415
H -1.4782 -3.3517 -0.2658
H -2.1967 -2.9682 1.3824
H 0.1224 -2.4652 2.2364
H 0.7906 -2.8538 0.5691